**Conformers (computed, gas phase, atoms numbered as in the SMILES, hydrogens last, from a machine-learned potential, ±0.4 kJ/mol)**

**O=C1[C@@H](CCl)CC[C@@H]1C1CC1**

conformer: shape | energy above the lowest (kJ/mol)
1: C2-C3-C4-Cl5 63°; C7-C8-C9-C10 86° | 0.00
2: C2-C3-C4-Cl5 -176°; C7-C8-C9-C10 85° | 0.84
3: C2-C3-C4-Cl5 -175°; C7-C8-C9-C10 -86° | 1.95
4: C2-C3-C4-Cl5 -176°; C7-C8-C9-C10 -41° | 1.99
5: C2-C3-C4-Cl5 65°; C7-C8-C9-C10 -89° | 2.18

**O=C1[C@@H](CCl)CC[C@H]1C1CC1**

1: C2-C3-C4-Cl5 65°; C7-C8-C9-C10 -91° | 0.00
2: C2-C3-C4-Cl5 -175°; C7-C8-C9-C10 -92° | 1.62
3: C2-C3-C4-Cl5 -176°; C7-C8-C9-C10 162° | 2.52
4: C2-C3-C4-Cl5 66°; C7-C8-C9-C10 -85° | 2.59
5: C2-C3-C4-Cl5 -175°; C7-C8-C9-C10 -50° | 2.78

**O=C1[C@@H](Cc2ccccc2)CC[C@@H]1CCl**

1: C2-C3-C4-C5 68°; C3-C4-C5-C6 95°; C12-C13-C14-Cl15 -57° | 0.00
2: C2-C3-C4-C5 66°; C3-C4-C5-C6 95°; C12-C13-C14-Cl15 67° | 0.55
3: C2-C3-C4-C5 67°; C3-C4-C5-C6 95°; C12-C13-C14-Cl15 65° | 0.56
4: C2-C3-C4-C5 -177°; C3-C4-C5-C6 78°; C12-C13-C14-Cl15 -57° | 2.23
5: C2-C3-C4-C5 -176°; C3-C4-C5-C6 79°; C12-C13-C14-Cl15 65° | 2.97

**O=C1[C@@H](CCl)CC[C@H]1OC(F)(F)F**

1: C2-C3-C4-Cl5 67°; C7-C8-O9-C10 -136°; C8-O9-C10-F11 64° | 0.00
2: C2-C3-C4-Cl5 -176°; C7-C8-O9-C10 -134°; C8-O9-C10-F11 -57° | 0.34
3: C2-C3-C4-Cl5 -175°; C7-C8-O9-C10 -142°; C8-O9-C10-F11 -58° | 2.18
4: C2-C3-C4-Cl5 -176°; C7-C8-O9-C10 -146°; C8-O9-C10-F11 -178° | 2.31
5: C2-C3-C4-Cl5 -178°; C7-C8-O9-C10 46°; C8-O9-C10-F11 162° | 5.60

**O=C1[C@@H](CCl)CC[C@H]1c1cccs1**

1: C2-C3-C4-Cl5 -176°; C7-C8-C9-C10 143° | 0.00
2: C2-C3-C4-Cl5 66°; C7-C8-C9-C10 147° | 1.08
3: C2-C3-C4-Cl5 -176°; C7-C8-C9-C10 -141° | 2.83
4: C2-C3-C4-Cl5 -176°; C7-C8-C9-C10 -132° | 3.90
5: C2-C3-C4-Cl5 -76°; C7-C8-C9-C10 144° | 12.32

**O=C1[C@@H](CCl)CC[C@H]1c1ccncc1**

1: C2-C3-C4-Cl5 66°; C7-C8-C9-C10 67° | 0.00
2: C2-C3-C4-Cl5 65°; C7-C8-C9-C10 -175° | 0.99
3: C2-C3-C4-Cl5 -177°; C7-C8-C9-C10 6° | 1.17
4: C2-C3-C4-Cl5 -176°; C7-C8-C9-C10 0° | 3.42
5: C2-C3-C4-Cl5 67°; C7-C8-C9-C10 119° | 3.59